Calculated conformers (isolated molecules, atoms numbered as in the SMILES, hydrogens last, machine-learned potential, ±0.1 kcal/mol):

C=C/C=C(/C(=O)C1CCC1)S(C)(=O)=O

conformer: shape, ΔE (kcal/mol)
- 1: C1-C2-C3-C4 -179°; C3-C4-C5-O6 -136°; C4-C5-C7-C8 67°; C3-C4-S11-C12 110°, 0.00
- 2: C1-C2-C3-C4 -175°; C3-C4-C5-O6 18°; C4-C5-C7-C8 165°; C3-C4-S11-C12 76°, 0.96
- 3: C1-C2-C3-C4 175°; C3-C4-C5-O6 31°; C4-C5-C7-C8 52°; C3-C4-S11-C12 -68°, 1.16
- 4: C1-C2-C3-C4 176°; C3-C4-C5-O6 36°; C4-C5-C7-C8 144°; C3-C4-S11-C12 -71°, 1.44
- 5: C1-C2-C3-C4 -175°; C3-C4-C5-O6 -25°; C4-C5-C7-C8 -56°; C3-C4-S11-C12 69°, 1.89

C=C/C=C(\C(=O)C1CCC1)S(C)(=O)=O

- 1: C1-C2-C3-C4 179°; C3-C4-C5-O6 118°; C4-C5-C7-C8 -83°; C3-C4-S11-C12 -110°, 0.00
- 2: C1-C2-C3-C4 178°; C3-C4-C5-O6 39°; C4-C5-C7-C8 169°; C3-C4-S11-C12 -121°, 1.23
- 3: C1-C2-C3-C4 35°; C3-C4-C5-O6 -118°; C4-C5-C7-C8 86°; C3-C4-S11-C12 109°, 1.83
- 4: C1-C2-C3-C4 180°; C3-C4-C5-O6 24°; C4-C5-C7-C8 148°; C3-C4-S11-C12 93°, 2.11

C=C/C=C(\C(=O)C1CCC1)c1ccc(F)cc1

- 1: C1-C2-C3-C4 180°; C3-C4-C5-O6 42°; C4-C5-C7-C8 -119°; C3-C4-C11-C12 38°, 0.00
- 2: C1-C2-C3-C4 -179°; C3-C4-C5-O6 -40°; C4-C5-C7-C8 -164°; C3-C4-C11-C12 135°, 0.06
- 3: C1-C2-C3-C4 180°; C3-C4-C5-O6 37°; C4-C5-C7-C8 67°; C3-C4-C11-C12 -132°, 0.69
- 4: C1-C2-C3-C4 180°; C3-C4-C5-O6 107°; C4-C5-C7-C8 -79°; C3-C4-C11-C12 35°, 1.16

C=C/C=C(/C(=O)C1CCC1)c1ccncc1

- 1: C1-C2-C3-C4 179°; C3-C4-C5-O6 -6°; C4-C5-C7-C8 -67°; C3-C4-C11-C12 112°, 0.00
- 2: C1-C2-C3-C4 -177°; C3-C4-C5-O6 176°; C4-C5-C7-C8 -173°; C3-C4-C11-C12 56°, 0.14
- 3: C1-C2-C3-C4 -178°; C3-C4-C5-O6 172°; C4-C5-C7-C8 82°; C3-C4-C11-C12 -123°, 0.55
- 4: C1-C2-C3-C4 177°; C3-C4-C5-O6 178°; C4-C5-C7-C8 177°; C3-C4-C11-C12 124°, 0.61

C=C/C=C(/C(=O)[C@@H]1CO1)C(C)C

- 1: C1-C2-C3-C4 178°; C3-C4-C5-O6 162°; C4-C5-C7-C8 157°; C3-C4-C10-C11 130°, 0.00
- 2: C1-C2-C3-C4 178°; C3-C4-C5-O6 168°; C4-C5-C7-C8 150°; C3-C4-C10-C11 63°, 1.00
- 3: C1-C2-C3-C4 -178°; C3-C4-C5-O6 53°; C4-C5-C7-C8 58°; C3-C4-C10-C11 76°, 1.97

C=C/C=C(\C(=O)[C@@H]1CO1)C(C)C

- 1: C1-C2-C3-C4 176°; C3-C4-C5-O6 80°; C4-C5-C7-C8 48°; C3-C4-C10-C11 -109°, 0.00
- 2: C1-C2-C3-C4 177°; C3-C4-C5-O6 148°; C4-C5-C7-C8 -173°; C3-C4-C10-C11 33°, 1.30
- 3: C1-C2-C3-C4 -179°; C3-C4-C5-O6 -45°; C4-C5-C7-C8 -174°; C3-C4-C10-C11 121°, 1.55
- 4: C1-C2-C3-C4 -38°; C3-C4-C5-O6 134°; C4-C5-C7-C8 -146°; C3-C4-C10-C11 -7°, 2.23
- 5: C1-C2-C3-C4 177°; C3-C4-C5-O6 -160°; C4-C5-C7-C8 116°; C3-C4-C10-C11 91°, 3.19